**Bond lengths and angles (calculated, gas phase, atoms numbered as in the SMILES, hydrogens last)**

O=CC(=O)CC(=O)Cc1ccccc1:

bond: length (Å)
O1=C2: 1.204
C2-C3: 1.526
C3=O4: 1.211
C3-C5: 1.504
C5-C6: 1.526
C6=O7: 1.207
C6-C8: 1.520
C8-C9: 1.506
C9:C10: 1.395
C10:C11: 1.392
C11:C12: 1.389
C12:C13: 1.392
C13:C14: 1.388
C14:C9: 1.396

angle: value (degrees)
O1-C2-C3: 122.8
C2-C3-O4: 118.3
C2-C3-C5: 118.2
O4-C3-C5: 123.5
C3-C5-C6: 113.8
C5-C6-O7: 120.2
C5-C6-C8: 118.0
O7-C6-C8: 121.8
C6-C8-C9: 113.2
C8-C9-C10: 121.2
C8-C9-C14: 120.1
C10-C9-C14: 118.7
C9-C10-C11: 120.7
C10-C11-C12: 120.0

O=CC(=O)CC(=O)c1ccc(C(F)(F)F)cc1:

bond: length (Å)
O1=C2: 1.205
C2-C3: 1.522
C3=O4: 1.207
C3-C5: 1.506
C5-C6: 1.518
C6=O7: 1.214
C6-C8: 1.491
C8:C9: 1.397
C9:C10: 1.383
C10:C11: 1.394
C11-C12: 1.502
C12-F13: 1.337
C12-F14: 1.339
C12-F15: 1.334
C11:C16: 1.387
C16:C17: 1.391
C17:C8: 1.393

angle: value (degrees)
O1-C2-C3: 121.9
C2-C3-O4: 119.1
C2-C3-C5: 116.5
O4-C3-C5: 124.4
C3-C5-C6: 109.0
C5-C6-O7: 120.0
C5-C6-C8: 118.7
O7-C6-C8: 121.3
C6-C8-C9: 118.2
C6-C8-C17: 122.0
C9-C8-C17: 119.8
C8-C9-C10: 120.1
C9-C10-C11: 119.6
C10-C11-C12: 118.7

O=CC(=O)CC(=O)c1ccc([N+](=O)[O-])cc1:

bond: length (Å)
O1=C2: 1.205
C2-C3: 1.521
C3=O4: 1.207
C3-C5: 1.507
C5-C6: 1.517
C6=O7: 1.213
C6-C8: 1.492
C8:C9: 1.395
C9:C10: 1.389
C10:C11: 1.384
C11-N12: 1.472
N12=O13: 1.221
N12-O14: 1.221
C11:C15: 1.388
C15:C16: 1.385
C16:C8: 1.397

angle: value (degrees)
O1-C2-C3: 121.8
C2-C3-O4: 119.2
C2-C3-C5: 116.4
O4-C3-C5: 124.3
C3-C5-C6: 108.8
C5-C6-O7: 120.1
C5-C6-C8: 118.9
O7-C6-C8: 121.1
C6-C8-C9: 122.0
C6-C8-C16: 118.0
C9-C8-C16: 120.0
C8-C9-C10: 120.3
C9-C10-C11: 118.3
C10-C11-N12: 118.5